# Calculated bond strengths (gas phase, 298.15 K, ±2 kJ/mol)

## CSc1cccc(C=CCC#N)c1

| bond | radicals formed | bond dissociation enthalpy (kJ/mol) |
| --- | --- | --- |
| C-S | [CH3] + N#CCC=Cc1cccc([S])c1 | 282.8 |
| C-S | C[S] + N#CCC=Cc1c[c]ccc1 | 361.6 |
| C-C | CSc1c[c]ccc1 + [CH]=CCC#N | 491.9 |
| C-C | [CH]=Cc1cccc(SC)c1 + [CH2]C#N | 392.6 |
| C-C | [CH2]C=Cc1cccc(SC)c1 + [C]#N | 423.2 |
| C-H | [CH2]Sc1cccc(C=CCC#N)c1 + [H] | 393.0 |
| C-H | CSc1[c]ccc(C=CCC#N)c1 + [H] | 475.7 |
| C-H | CSc1c[c]cc(C=CCC#N)c1 + [H] | 471.2 |
| C-H | CSc1cc[c]c(C=CCC#N)c1 + [H] | 471.2 |
| C-H | CSc1cccc([C]=CCC#N)c1 + [H] | 438.2 |
| C-H | CSc1cccc(C=[C]CC#N)c1 + [H] | 460.5 |
| C-H | CSc1cccc(C=C[CH]C#N)c1 + [H] | 322.8 |
| C-H | CSc1[c]c(C=CCC#N)ccc1 + [H] | 466.1 |

## CSc1cccc(C=CCC(C)=O)c1

| bond | radicals formed | bond dissociation enthalpy (kJ/mol) |
| --- | --- | --- |
| C-S | [CH3] + CC(=O)CC=Cc1cccc([S])c1 | 280.9 |
| C-S | C[S] + CC(=O)CC=Cc1c[c]ccc1 | 361.5 |
| C-C | CSc1c[c]ccc1 + [CH]=CCC(C)=O | 487.5 |
| C-C | [CH]=Cc1cccc(SC)c1 + [CH2]C(C)=O | 396.9 |
| C-C | [CH2]C=Cc1cccc(SC)c1 + C[C]=O | 267.9 |
| C-C | CSc1cccc(C=CC[C]=O)c1 + [CH3] | 352.3 |
| C-H | [CH2]Sc1cccc(C=CCC(C)=O)c1 + [H] | 393.6 |
| C-H | CSc1[c]ccc(C=CCC(C)=O)c1 + [H] | 475.4 |
| C-H | CSc1c[c]cc(C=CCC(C)=O)c1 + [H] | 471.6 |
| C-H | CSc1cc[c]c(C=CCC(C)=O)c1 + [H] | 475.5 |
| C-H | CSc1cccc([C]=CCC(C)=O)c1 + [H] | 437.0 |
| C-H | CSc1cccc(C=[C]CC(C)=O)c1 + [H] | 452.0 |
| C-H | CSc1cccc(C=C[CH]C(C)=O)c1 + [H] | 323.3 |
| C-H | [CH2]C(=O)CC=Cc1cccc(SC)c1 + [H] | 403.2 |
| C-H | CSc1[c]c(C=CCC(C)=O)ccc1 + [H] | 466.6 |

## CSc1cccc(C=CCc2ccccc2)c1

| bond | radicals formed | bond dissociation enthalpy (kJ/mol) |
| --- | --- | --- |
| C-S | [CH3] + [S]c1cccc(C=CCc2ccccc2)c1 | 281.5 |
| C-S | C[S] + [c]1cccc(C=CCc2ccccc2)c1 | 361.2 |
| C-C | CSc1c[c]ccc1 + [CH]=CCc1ccccc1 | 490.0 |
| C-C | [CH]=Cc1cccc(SC)c1 + [CH2]c1ccccc1 | 372.5 |
| C-C | [CH2]C=Cc1cccc(SC)c1 + [c]1ccccc1 | 350.9 |
| C-H | [CH2]Sc1cccc(C=CCc2ccccc2)c1 + [H] | 393.0 |
| C-H | CSc1[c]ccc(C=CCc2ccccc2)c1 + [H] | 471.6 |
| C-H | CSc1c[c]cc(C=CCc2ccccc2)c1 + [H] | 470.5 |
| C-H | CSc1cc[c]c(C=CCc2ccccc2)c1 + [H] | 471.5 |
| C-H | CSc1cccc([C]=CCc2ccccc2)c1 + [H] | 427.6 |
| C-H | CSc1cccc(C=[C]Cc2ccccc2)c1 + [H] | 451.1 |
| C-H | CSc1cccc(C=C[CH]c2ccccc2)c1 + [H] | 327.1 |
| C-H | CSc1cccc(C=CCc2[c]cccc2)c1 + [H] | 470.6 |
| C-H | CSc1cccc(C=CCc2c[c]ccc2)c1 + [H] | 470.2 |
| C-H | CSc1cccc(C=CCc2cc[c]cc2)c1 + [H] | 472.5 |
| C-H | CSc1[c]c(C=CCc2ccccc2)ccc1 + [H] | 463.0 |

## CSc1cccc(C=COC(C)=O)c1

| bond | radicals formed | bond dissociation enthalpy (kJ/mol) |
| --- | --- | --- |
| C-S | [CH3] + CC(=O)OC=Cc1cccc([S])c1 | 282.6 |
| C-S | C[S] + CC(=O)OC=Cc1c[c]ccc1 | 362.3 |
| C-C | CSc1c[c]ccc1 + [CH]=COC(C)=O | 497.6 |
| C-O | [CH]=Cc1cccc(SC)c1 + CC([O])=O | 418.9 |
| C-O | CSc1cccc(C=C[O])c1 + C[C]=O | 281.7 |
| C-C | CSc1cccc(C=CO[C]=O)c1 + [CH3] | 401.2 |
| C-H | [CH2]Sc1cccc(C=COC(C)=O)c1 + [H] | 392.5 |
| C-H | CSc1[c]ccc(C=COC(C)=O)c1 + [H] | 472.6 |
| C-H | CSc1c[c]cc(C=COC(C)=O)c1 + [H] | 471.5 |
| C-H | CSc1cc[c]c(C=COC(C)=O)c1 + [H] | 473.7 |
| C-H | CSc1cccc([C]=COC(C)=O)c1 + [H] | 452.3 |
| C-H | CSc1cccc(C=[C]OC(C)=O)c1 + [H] | 471.5 |
| C-H | [CH2]C(=O)OC=Cc1cccc(SC)c1 + [H] | 411.1 |
| C-H | CSc1[c]c(C=COC(C)=O)ccc1 + [H] | 465.8 |